## Bond strengths (calculated, gas phase, 298.15 K, some bonds left out, ±0.02 eV)

### O=[N+]([O-])c1ccccn1

| bond | radicals formed | bond dissociation enthalpy (eV) |
| --- | --- | --- |
| C-N | O=[N+][O-] + [c]1ccccn1 | 2.874 |
| C-H | O=[N+]([O-])c1ccc[c]n1 + [H] | 4.724 |
| C-H | O=[N+]([O-])c1c[c]ccn1 + [H] | 4.908 |
| C-H | O=[N+]([O-])c1cc[c]cn1 + [H] | 4.959 |
| C-H | O=[N+]([O-])c1[c]cccn1 + [H] | 4.998 |

### NC(=O)C1CC(CO)OC1=O

| bond | radicals formed | bond dissociation enthalpy (eV) |
| --- | --- | --- |
| C-C | N[C]=O + O=C1[CH]CC(CO)O1 | 3.683 |
| C-C | NC(=O)C1C[CH]OC1=O + [CH2]O | 3.868 |
| C-H | NC(=O)[C]1CC(CO)OC1=O + [H] | 3.936 |
| C-H | NC(=O)C1CC([CH]O)OC1=O + [H] | 4.199 |
| C-O | [CH2]C1CC(C(N)=O)C(=O)O1 + [OH] | 4.230 |
| C-H | NC(=O)C1C[C](CO)OC1=O + [H] | 4.301 |
| C-H | NC(=O)C1[CH]C(CO)OC1=O + [H] | 4.329 |
| C-N | [NH2] + O=[C]C1CC(CO)OC1=O | 4.568 |
| O-H | NC(=O)C1CC(C[O])OC1=O + [H] | 4.688 |
| N-H | [NH]C(=O)C1CC(CO)OC1=O + [H] | 5.033 |

### CN(C)c1nc[nH]n1

| bond | radicals formed | bond dissociation enthalpy (eV) |
| --- | --- | --- |
| C-N | [CH3] + C[N]c1nc[nH]n1 | 3.287 |
| N-H | CN(C)C1=N[N]C=N1 + [H] | 3.810 |
| C-H | [CH2]N(C)c1nc[nH]n1 + [H] | 4.005 |
| C-N | C[N]C + [c]1nc[nH]n1 | 4.611 |
| C-H | CN(C)c1n[c][nH]n1 + [H] | 5.109 |

### N#Cc1ccc(CC(O)C(O)Cl)cc1

| bond | radicals formed | bond dissociation enthalpy (eV) |
| --- | --- | --- |
| C-C | [CH2]c1ccc(C#N)cc1 + O[CH]C(O)Cl | 3.218 |
| C-Cl | N#Cc1ccc(CC(O)[CH]O)cc1 + [Cl] | 3.672 |
| C-C | N#Cc1ccc(C[CH]O)cc1 + O[CH]Cl | 3.794 |
| C-H | N#Cc1ccc([CH]C(O)C(O)Cl)cc1 + [H] | 3.903 |
| C-H | N#Cc1ccc(C[C](O)C(O)Cl)cc1 + [H] | 4.145 |
| C-O | N#Cc1ccc(C[CH]C(O)Cl)cc1 + [OH] | 4.238 |
| C-H | N#Cc1ccc(CC(O)[C](O)Cl)cc1 + [H] | 4.240 |
| C-O | N#Cc1ccc(CC(O)[CH]Cl)cc1 + [OH] | 4.302 |
| C-C | N#Cc1cc[c]cc1 + [CH2]C(O)C(O)Cl | 4.545 |
| O-H | N#Cc1ccc(CC(O)C([O])Cl)cc1 + [H] | 4.607 |
| O-H | N#Cc1ccc(CC([O])C(O)Cl)cc1 + [H] | 4.705 |
| C-H | N#Cc1c[c]c(CC(O)C(O)Cl)cc1 + [H] | 4.911 |
| C-H | N#Cc1[c]cc(CC(O)C(O)Cl)cc1 + [H] | 4.968 |
| C-C | [C]#N + OC(Cl)C(O)Cc1cc[c]cc1 | 5.798 |

### C#Cc1cccnc1C=O

| bond | radicals formed | bond dissociation enthalpy (eV) |
| --- | --- | --- |
| C-C | C#Cc1[c]nccc1 + [CH]=O | 3.971 |
| C-H | C#Cc1cccnc1[C]=O + [H] | 4.002 |
| C-H | C#Cc1cc[c]nc1C=O + [H] | 4.695 |
| C-H | C#Cc1c[c]cnc1C=O + [H] | 4.928 |
| C-H | C#Cc1[c]ccnc1C=O + [H] | 4.937 |
| C-H | [C]#Cc1cccnc1C=O + [H] | 5.755 |
| C-C | [C]#C + O=Cc1[c]cccn1 | 6.000 |

### C=C(C)C(N)(O)Cc1ccccc1

| bond | radicals formed | bond dissociation enthalpy (eV) |
| --- | --- | --- |
| C-C | C=C(C)[C](N)O + [CH2]c1ccccc1 | 2.634 |
| C-N | C=C(C)[C](O)Cc1ccccc1 + [NH2] | 3.260 |
| C-O | C=C(C)[C](N)Cc1ccccc1 + [OH] | 3.557 |
| C-H | [CH2]C(=C)C(N)(O)Cc1ccccc1 + [H] | 3.830 |
| C-H | C=C(C)C(N)(O)[CH]c1ccccc1 + [H] | 3.984 |
| C-C | C=[C]C + N[C](O)Cc1ccccc1 | 4.035 |
| C-C | C=[C]C(N)(O)Cc1ccccc1 + [CH3] | 4.346 |
| N-H | C=C(C)C([NH])(O)Cc1ccccc1 + [H] | 4.443 |
| C-C | [CH2]C(N)(O)C(=C)C + [c]1ccccc1 | 4.544 |
| O-H | C=C(C)C(N)([O])Cc1ccccc1 + [H] | 4.576 |
| C-H | [CH]=C(C)C(N)(O)Cc1ccccc1 + [H] | 4.847 |
| C-H | C=C(C)C(N)(O)Cc1[c]cccc1 + [H] | 4.857 |
| C-H | C=C(C)C(N)(O)Cc1c[c]ccc1 + [H] | 4.882 |
| C-H | C=C(C)C(N)(O)Cc1cc[c]cc1 + [H] | 4.898 |

### CN(C)c1ccc(CO)cc1

| bond | radicals formed | bond dissociation enthalpy (eV) |
| --- | --- | --- |
| C-N | [CH3] + C[N]c1ccc(CO)cc1 | 3.018 |
| C-O | [CH2]c1ccc(N(C)C)cc1 + [OH] | 3.496 |
| C-H | CN(C)c1ccc([CH]O)cc1 + [H] | 3.630 |
| C-H | [CH2]N(C)c1ccc(CO)cc1 + [H] | 3.907 |
| C-N | C[N]C + OCc1cc[c]cc1 | 4.106 |
| C-C | CN(C)c1cc[c]cc1 + [CH2]O | 4.352 |
| O-H | CN(C)c1ccc(C[O])cc1 + [H] | 4.562 |
| C-H | CN(C)c1[c]cc(CO)cc1 + [H] | 4.815 |
| C-H | CN(C)c1c[c]c(CO)cc1 + [H] | 4.867 |

### FC(F)(F)OC1CCN=N1

| bond | radicals formed | bond dissociation enthalpy (eV) |
| --- | --- | --- |
| C-H | FC(F)(F)O[C]1CCN=N1 + [H] | 3.637 |
| C-O | [O]C(F)(F)F + [CH]1CCN=N1 | 3.645 |
| C-H | FC(F)(F)OC1C[CH]N=N1 + [H] | 3.781 |
| C-H | FC(F)(F)OC1[CH]CN=N1 + [H] | 4.337 |
| C-F | [F] + F[C](F)OC1CCN=N1 | 5.524 |